A relaxed molecule: calculated positions (pm); atoms in the order of the SMILES, hydrogens last

C=C[C@@H](N/C=C/NC(C)=O)C(=O)O:

Double bonds: C1=C2, C5=C6, C8=O10, C11=O12

C3 [C@@H]: H17, N4, C11 clockwise seen from C2
C5=C6 E: N4 and N7 on opposite sides

atom x y z
C1 292.2 -12.0 -145.2
C2 167.6 -50.4 -171.9
C3 104.7 -174.9 -114.3
N4 -21.4 -151.7 -46.0
C5 -21.0 -50.8 51.2
C6 -118.0 39.7 66.3
N7 -121.8 130.3 173.2
C8 -217.9 226.9 183.2
C9 -208.3 315.0 305.1
O10 -305.9 240.1 100.1
C11 77.0 -271.2 -228.0
O12 -27.1 -277.1 -287.8
O13 184.2 -346.2 -257.7
H14 333.5 78.4 -187.3
H15 356.1 -70.9 -80.5
H16 103.8 9.1 -236.4
H17 175.4 -221.9 -45.9
H18 -97.5 -144.1 -112.2
H19 62.9 -54.5 119.7
H20 -202.2 48.6 -0.7
H21 -51.4 124.8 244.5
H22 -293.5 294.2 369.6
H23 -215.0 418.7 273.4
H24 -116.6 300.2 361.8
H25 159.6 -400.0 -334.1